# Calculated conformers of CC[C@@](C)(CCO)CC(=O)c1cc[nH]n1 (gas phase, atoms numbered as in the SMILES, hydrogens last, ±0.004 eV)

| conformer | shape | energy above the lowest (eV) |
| --- | --- | --- |
| 1 | C1-C2-C3-C4 55°; C2-C3-C5-C6 55°; C3-C5-C6-O7 60°; C5-C6-O7-H28 38°; C2-C3-C8-C9 -174°; hydrogen bond O7-H···O10 1.96 Å | 0.000 |
| 2 | C1-C2-C3-C4 63°; C2-C3-C5-C6 -159°; C3-C5-C6-O7 -55°; C5-C6-O7-H28 -47°; C2-C3-C8-C9 -55°; hydrogen bond O7-H···N15 1.94 Å | 0.005 |
| 3 | C1-C2-C3-C4 -64°; C2-C3-C5-C6 172°; C3-C5-C6-O7 -79°; C5-C6-O7-H28 90°; C2-C3-C8-C9 148°; hydrogen bond O7-H···O10 1.84 Å | 0.091 |
| 4 | C1-C2-C3-C4 -69°; C2-C3-C5-C6 59°; C3-C5-C6-O7 -176°; C5-C6-O7-H28 57°; C2-C3-C8-C9 179° | 0.153 |
| 5 | C1-C2-C3-C4 -66°; C2-C3-C5-C6 53°; C3-C5-C6-O7 -177°; C5-C6-O7-H28 -59°; C2-C3-C8-C9 55° | 0.156 |